Calculated forces (±0.009 eV/Å), one bond to hydrogen stretched or pressed. Atoms in the order of the SMILES, hydrogens last

molecule	bond	relaxed length (Å)	length (Å)	force on H, away from its neighbour (eV/Å)	energy above the relaxed shape (eV)
CO[C@@H](O)C[N+](=O)[O-]	C1–H10	1.093	0.962	6.254	0.360